Bonds broken and formed, calculated (isolated molecules, 298.15 K, bond dissociation enthalpies in kJ/mol, ±2 kJ/mol):

CC(=O)Oc1ccc2ccc(Cl)cc2n1 + C (methane) -> COc1ccc2ccc(Cl)cc2n1 + CC=O (acetaldehyde); broken O-C in CC(=O)Oc1ccc2ccc(Cl)cc2n1 339, C-H in C (methane) 438; formed O-C in COc1ccc2ccc(Cl)cc2n1 316, C-H in CC=O (acetaldehyde) 373; ΔH 777 - 689 = 88 kJ/mol

COc1ccc(CCCc2cccs2)cc1 + O (water) -> OCCc1cccs1 (2-(2-hydroxyethyl)thiophene) + COc1ccc(C)cc1; broken C-C in COc1ccc(CCCc2cccs2)cc1 329, O-H in O (water) 496; formed C-O in OCCc1cccs1 (2-(2-hydroxyethyl)thiophene) 401, C-H in COc1ccc(C)cc1 372; ΔH 825 - 773 = 52 kJ/mol

CC(=O)Nc1ccc(CO)s1 + C (methane) -> CCc1ccc(NC(C)=O)s1 + O (water); broken C-O in CC(=O)Nc1ccc(CO)s1 326, C-H in C (methane) 438; formed C-C in CCc1ccc(NC(C)=O)s1 309, O-H in O (water) 496; ΔH 764 - 805 = -41 kJ/mol

CSc1coc(C(N)=O)n1 + [H][H] (hydrogen) -> CSc1coc(C=O)n1 + N (ammonia); broken C-N in CSc1coc(C(N)=O)n1 435, H-H in [H][H] (hydrogen) 435; formed C-H in CSc1coc(C=O)n1 389, N-H in N (ammonia) 449; ΔH 870 - 838 = 32 kJ/mol